# Isomers (calculated, isolated molecules, 298.15 K)

## C14H24BrN3O3 (±0.3 kcal/mol)

isomer: ΔH relative to the lowest isomer listed (kcal/mol)
CC(C)(C)[C@H]1C[C@H](OCc2cnoc2)[C@@H](N)[C@H](Br)[C@H]1NO: 1.5
CC(C)(C)[C@H]1C[C@H](OCc2cnoc2)[C@@H](N)[C@@H](Br)[C@H]1NO: 0.7
CC(C)(C)[C@H]1C[C@H](OCc2cnoc2)[C@H](N)[C@H](Br)[C@@H]1NO: 1.8
CC(C)(C)[C@H]1C[C@H](OCc2cnoc2)[C@H](N)[C@@H](Br)[C@@H]1NO: 0.0

## C10H17F3O (±0.6 kcal/mol)

CC(C)(COC(F)(F)F)C1CCCC1: 0.0
C[C@H](CC(F)(F)F)[C@H]1CCCCCO1: 6.4
C[C@H]1CCCC[C@H](OC(F)(F)F)CC1: 2.6

## C14H12N2O2 (±0.8 kcal/mol)

O=C(c1ccncc1)[C@H](/C=N\O)c1ccccc1: 52.1
C=C[C@H]1CCc2c1cnc1ccc([N+](=O)[O-])cc21: 73.5
O=C(O[C@H]1CNc2ncccc21)c1ccccc1: 0.0
O/N=C/c1cccc(/C=N/c2ccc(O)cc2)c1: 51.0